## Calculated conformers (gas phase, atoms numbered as in the SMILES, hydrogens last, ±0.1 kcal/mol)

### OB(O)/C=C/F

{"conformer": "1", "shape": "H7-O1-B2-O3 0°; O1-B2-O3-H8 180°; O1-B2-C4-C5 0°", "energy_above_the_lowest_kcal_per_mol": 0.00}
{"conformer": "2", "shape": "H7-O1-B2-O3 180°; O1-B2-O3-H8 0°; O1-B2-C4-C5 -1°", "energy_above_the_lowest_kcal_per_mol": 1.45}
{"conformer": "3", "shape": "H7-O1-B2-O3 0°; O1-B2-O3-H8 0°; O1-B2-C4-C5 1°", "energy_above_the_lowest_kcal_per_mol": 2.44}

10
OB(O)/C=C/F conformer 1, 0.00 kcal/mol
O 1.693 -0.309 -0.088
B 0.443 -0.627 0.349
O 0.304 -1.739 1.132
C -0.752 0.276 -0.058
C -0.544 1.344 -0.819
F -1.537 2.158 -1.198
H 2.347 -0.936 0.224
H -0.597 -1.904 1.407
H -1.770 0.075 0.253
H 0.414 1.662 -1.203

10
OB(O)/C=C/F conformer 2, 1.45 kcal/mol
O -1.198 0.812 -0.992
B -0.270 0.873 0.012
O -0.084 2.071 0.625
C 0.592 -0.320 0.512
C 0.502 -1.545 0.009
F 1.252 -2.562 0.450
H -1.293 -0.047 -1.399
H -0.652 2.751 0.257
H 1.308 -0.164 1.310
H -0.158 -1.869 -0.785

10
OB(O)/C=C/F conformer 3, 2.44 kcal/mol
O 0.894 0.695 -1.095
B -0.287 0.133 -0.690
O -1.392 0.018 -1.485
C -0.387 -0.411 0.755
C 0.647 -0.310 1.582
F 0.607 -0.763 2.842
H 0.904 1.020 -1.995
H -1.295 0.362 -2.373
H -1.292 -0.878 1.120
H 1.602 0.134 1.341

### OB(O)/C=C\[SiH3]

{"conformer": "1", "shape": "H7-O1-B2-O3 -180°; O1-B2-O3-H8 0°; O1-B2-C4-C5 -180°", "energy_above_the_lowest_kcal_per_mol": 0.00}
{"conformer": "2", "shape": "H7-O1-B2-O3 0°; O1-B2-O3-H8 176°; O1-B2-C4-C5 161°", "energy_above_the_lowest_kcal_per_mol": 0.99}
{"conformer": "3", "shape": "H7-O1-B2-O3 0°; O1-B2-O3-H8 0°; O1-B2-C4-C5 -180°", "energy_above_the_lowest_kcal_per_mol": 2.47}

13
OB(O)/C=C\[SiH3] conformer 1, 0.00 kcal/mol
O -0.041 2.021 1.906
B -0.022 1.114 0.885
O -0.005 1.585 -0.392
C -0.019 -0.429 1.105
C 0.003 -1.335 0.109
Si 0.036 -1.008 -1.738
H -0.046 1.617 2.773
H -0.013 2.543 -0.433
H -0.035 -0.809 2.125
H 0.004 -2.385 0.395
H 1.251 -0.286 -2.151
H -1.166 -0.292 -2.198
H 0.052 -2.337 -2.385

13
OB(O)/C=C\[SiH3] conformer 2, 0.99 kcal/mol
O 0.451 2.205 1.746
B 0.056 1.335 0.777
O -1.238 1.401 0.352
C 1.150 0.341 0.255
C 0.981 -0.822 -0.404
Si -0.602 -1.649 -0.936
H -0.268 2.779 2.020
H -1.448 0.815 -0.377
H 2.171 0.618 0.506
H 1.881 -1.386 -0.641
H -1.582 -0.669 -1.461
H -1.244 -2.367 0.181
H -0.306 -2.603 -2.019

13
OB(O)/C=C\[SiH3] conformer 3, 2.47 kcal/mol
O -1.210 1.441 2.023
B -0.521 0.692 1.114
O 0.608 -0.024 1.402
C -1.050 0.648 -0.348
C -0.475 -0.050 -1.347
Si 1.059 -1.122 -1.270
H -0.854 1.445 2.912
H 0.916 0.012 2.308
H -1.944 1.222 -0.573
H -0.948 0.009 -2.325
H 0.909 -2.257 -0.342
H 2.264 -0.347 -0.924
H 1.248 -1.671 -2.630

### Br/C=C\c1ccncc1

{"conformer": "1", "shape": "C2-C3-C4-C5 31°", "energy_above_the_lowest_kcal_per_mol": 0.00}
{"conformer": "2", "shape": "C2-C3-C4-C5 0°", "energy_above_the_lowest_kcal_per_mol": 0.14}

15
Br/C=C\c1ccncc1 conformer 1, 0.00 kcal/mol
Br 1.686 2.222 1.965
C 2.379 1.040 0.678
C 1.685 0.183 -0.073
C 0.244 -0.080 -0.139
C -0.748 0.874 0.091
C -2.081 0.500 -0.020
N -2.493 -0.732 -0.332
C -1.540 -1.638 -0.561
C -0.182 -1.364 -0.489
H 3.454 1.095 0.621
H 2.296 -0.449 -0.710
H -0.498 1.894 0.335
H -2.860 1.231 0.149
H -1.880 -2.632 -0.820
H 0.539 -2.143 -0.695

15
Br/C=C\c1ccncc1 conformer 2, 0.14 kcal/mol
Br -0.397 -0.907 -3.384
C -1.670 -0.692 -2.019
C -1.464 -0.346 -0.745
C -0.258 -0.024 0.021
C 1.052 -0.016 -0.465
C 2.088 0.318 0.398
N 1.929 0.638 1.684
C 0.676 0.627 2.146
C -0.427 0.309 1.369
H -2.667 -0.889 -2.380
H -2.378 -0.294 -0.164
H 1.276 -0.260 -1.489
H 3.106 0.328 0.031
H 0.549 0.887 3.189
H -1.416 0.321 1.807

### C=C(C)/C=C/Br

{"conformer": "1", "shape": "C1-C2-C4-C5 -180°", "energy_above_the_lowest_kcal_per_mol": 0.00}
{"conformer": "2", "shape": "C1-C2-C4-C5 41°", "energy_above_the_lowest_kcal_per_mol": 2.88}

13
C=C(C)/C=C/Br conformer 1, 0.00 kcal/mol
C 0.362 -1.845 0.286
C 0.229 -0.522 0.108
C 1.392 0.416 0.239
C -1.083 0.026 -0.226
C -1.314 1.326 -0.422
Br -3.020 1.987 -0.852
H 1.317 -2.284 0.533
H -0.486 -2.508 0.186
H 1.211 1.154 1.022
H 2.298 -0.131 0.487
H 1.561 0.960 -0.691
H -1.903 -0.677 -0.315
H -0.563 2.097 -0.355

13
C=C(C)/C=C/Br conformer 2, 2.88 kcal/mol
C -1.210 -0.032 1.042
C -0.228 0.348 0.216
C -0.178 1.717 -0.399
C 0.881 -0.554 -0.138
C 0.701 -1.848 -0.396
Br 2.122 -3.006 -0.822
H -1.202 -1.004 1.515
H -2.030 0.633 1.273
H -1.016 2.325 -0.069
H -0.198 1.652 -1.487
H 0.748 2.225 -0.124
H 1.873 -0.125 -0.223
H -0.263 -2.332 -0.389